**Proton affinities (computed, gas phase, 298.15 K, from a machine-learned potential, ±2 kJ/mol)**

Cc1cccc2ccc(O)cc12

ion formed,atom,proton affinity (kJ/mol)
Cc1cccc2ccc([OH2+])cc12,O,758

CC(=O)Nc1ccc(C(C)(C)C)s1

ion formed,atom,proton affinity (kJ/mol)
CC(=[OH+])Nc1ccc(C(C)(C)C)s1,O,894